A relaxed molecule, computed positions (Å). Atoms in no particular order

atom x y z
O1 -2.517 -0.332 -2.048
H2 0.537 1.729 -0.478
H3 -2.309 -1.266 -2.095
C4 1.373 -0.334 1.708
C5 2.766 0.105 2.080
H6 -3.053 0.991 -0.626
C7 -2.479 0.067 -0.673
C8 1.185 -0.831 0.291
H9 2.838 0.239 3.155
H10 -1.167 0.682 0.862
C11 -0.267 -0.993 -0.127
H12 -0.762 -1.682 0.559
O13 0.460 -0.298 2.504
H14 -1.038 2.280 -1.026
H15 1.724 -0.175 -0.395
H16 1.702 -1.795 0.236
H17 2.986 1.050 1.581
H18 3.504 -0.619 1.736
C19 -0.378 1.406 -0.973
C20 -1.065 0.312 -0.162
H21 -0.787 0.607 -2.670
O22 0.004 0.984 -2.270
H23 -2.984 -0.677 -0.052
H24 -0.272 -1.448 -1.119

Bonds of each atom but hydrogen, with their lengths:
O1: H3 0.958, C7 1.432
C4: C5 1.507, C8 1.513, O13 1.212
C5: C4 1.507, H9 1.086, H17 1.091, H18 1.090
C7: O1 1.432, H6 1.089, C20 1.523, H23 1.093
C8: C4 1.513, C11 1.520, H15 1.092, H16 1.095
C11: C8 1.520, H12 1.091, C20 1.530, H24 1.091
O13: C4 1.212
C19: H2 1.089, H14 1.096, C20 1.525, O22 1.416
C20: C7 1.523, H10 1.094, C11 1.530, C19 1.525
O22: C19 1.416, H21 0.963

Double bond: C4=O13

SMILES: CC(=O)CCC(CO)CO

Atoms in the order of the SMILES: C5, C4, O13, C8, C11, C20, C7, O1, C19, O22